**Tautomers, computed (isolated molecules, 298.15 K, machine-learned potential, ±0.7 kcal/mol)**

tautomer A,tautomer B,ΔH (A to B) (kcal/mol),ΔG (A to B) (kcal/mol)
CC(=O)NC1COC(c2ccccc2)C1,C=C(O)NC1COC(c2ccccc2)C1,25.1,26.1
CC(=O)NC1COC(c2ccccc2)C1,CC(O)=NC1COC(c2ccccc2)C1,13.4,14.9